Computed bonds broken and formed (gas phase, 298.15 K, bond dissociation enthalpies in kJ/mol, from a machine-learned potential, ±3 kJ/mol)

C#Cc1cccc2ccc(C(F)(F)F)cc12 + C (methane) -> Cc1cccc2ccc(C(F)(F)F)cc12 + C#C (acetylene)
Broken: C-C in C#Cc1cccc2ccc(C(F)(F)F)cc12 588.5, C-H in C (methane) 438.0
Formed: C-C in Cc1cccc2ccc(C(F)(F)F)cc12 435.7, C-H in C#C (acetylene) 557.2
ΔH = 1026.5 - 992.9 = 33.6 kJ/mol